Conformers (computed, gas phase, atoms numbered as in the SMILES, hydrogens last, ±0.4 kJ/mol)

CS[C@@H]1CCCN(C#COB(O)N(N)c2ccncc2)C1

| conformer | shape | relative energy (kJ/mol) |
| --- | --- | --- |
| 1 | C1-S2-C3-C4 53°; C9-O10-B11-O12 1°; O10-B11-O12-H32 0°; O10-B11-N13-N14 -175°; B11-N13-N14-H33 46° | 0.0 |
| 2 | C1-S2-C3-C4 -73°; C9-O10-B11-O12 0°; O10-B11-O12-H32 0°; O10-B11-N13-N14 0°; B11-N13-N14-H33 118° | 4.8 |
| 3 | C1-S2-C3-C4 -77°; C9-O10-B11-O12 148°; O10-B11-O12-H32 -5°; O10-B11-N13-N14 164°; B11-N13-N14-H33 -46° | 12.0 |
| 4 | C1-S2-C3-C4 -79°; C9-O10-B11-O12 -153°; O10-B11-O12-H32 4°; O10-B11-N13-N14 -162°; B11-N13-N14-H33 -71° | 12.8 |
| 5 | C1-S2-C3-C4 -169°; C9-O10-B11-O12 148°; O10-B11-O12-H32 171°; O10-B11-N13-N14 160°; B11-N13-N14-H33 76° | 21.2 |

Sc1ccc(-c2ccc(Cl)cc2)s1

| conformer | shape | relative energy (kJ/mol) |
| --- | --- | --- |
| 1 | H14-S1-C2-C3 107°; C4-C5-C6-C7 -154° | 0.0 |
| 2 | H14-S1-C2-C3 103°; C4-C5-C6-C7 156° | 0.1 |

COC/C=C\C(=O)OCc1ccc(C#N)cc1

| conformer | shape | relative energy (kJ/mol) |
| --- | --- | --- |
| 1 | C1-O2-C3-C4 -180°; O2-C3-C4-C5 179°; C4-C5-C6-O7 2°; C5-C6-O8-C9 179°; C6-O8-C9-C10 -83° | 0.0 |
| 2 | C1-O2-C3-C4 -179°; O2-C3-C4-C5 -180°; C4-C5-C6-O7 0°; C5-C6-O8-C9 -178°; C6-O8-C9-C10 85° | 0.1 |
| 3 | C1-O2-C3-C4 180°; O2-C3-C4-C5 -179°; C4-C5-C6-O7 0°; C5-C6-O8-C9 180°; C6-O8-C9-C10 -178° | 3.6 |
| 4 | C1-O2-C3-C4 -76°; O2-C3-C4-C5 164°; C4-C5-C6-O7 9°; C5-C6-O8-C9 177°; C6-O8-C9-C10 -82° | 4.5 |
| 5 | C1-O2-C3-C4 179°; O2-C3-C4-C5 -171°; C4-C5-C6-O7 166°; C5-C6-O8-C9 176°; C6-O8-C9-C10 -87° | 7.0 |

O=C(Nc1ccccc1)c1ccc2nc3sncc3nc2c1

| conformer | shape | relative energy (kJ/mol) |
| --- | --- | --- |
| 1 | O1-C2-N3-C4 1°; C2-N3-C4-C5 -170°; O1-C2-C10-C11 26° | 0.0 |
| 2 | O1-C2-N3-C4 0°; C2-N3-C4-C5 8°; O1-C2-C10-C11 -153° | 4.4 |
| 3 | O1-C2-N3-C4 -159°; C2-N3-C4-C5 39°; O1-C2-C10-C11 35° | 12.7 |
| 4 | O1-C2-N3-C4 160°; C2-N3-C4-C5 -36°; O1-C2-C10-C11 140° | 14.2 |

CN(C)c1c(NS(=O)(=O)c2nnc[nH]2)c(O)cc2c1SCC2

| conformer | shape | relative energy (kJ/mol) |
| --- | --- | --- |
| 1 | C1-N2-C4-C5 108°; C4-C5-N6-S7 121°; C5-N6-S7-O8 -158°; N6-S7-C10-N11 -68°; C5-C15-O16-H32 13°; hydrogen bond O16-H···O9 1.81 Å | 0.0 |
| 2 | C1-N2-C4-C5 -118°; C4-C5-N6-S7 -124°; C5-N6-S7-O8 -73°; N6-S7-C10-N11 70°; C5-C15-O16-H32 -6°; hydrogen bond O16-H···O8 1.81 Å | 0.4 |
| 3 | C1-N2-C4-C5 96°; C4-C5-N6-S7 -106°; C5-N6-S7-O8 -2°; N6-S7-C10-N11 42°; C5-C15-O16-H32 4°; hydrogen bond O16-H···N11 1.88 Å | 6.7 |
| 4 | C1-N2-C4-C5 122°; C4-C5-N6-S7 -127°; C5-N6-S7-O8 -54°; N6-S7-C10-N11 -15°; C5-C15-O16-H32 -22°; hydrogen bond O16-H···O8 1.77 Å | 11.0 |
| 5 | C1-N2-C4-C5 132°; C4-C5-N6-S7 136°; C5-N6-S7-O8 -1°; N6-S7-C10-N11 123°; C5-C15-O16-H32 58°; hydrogen bond O16-H···O8 1.81 Å | 13.7 |

CN(C)CNc1cccc(C(=O)O)c1

| conformer | shape | relative energy (kJ/mol) |
| --- | --- | --- |
| 1 | C1-N2-C4-N5 64°; N2-C4-N5-C6 83°; C4-N5-C6-C7 -24°; C9-C10-C11-O12 178°; C10-C11-O13-H27 180° | 0.0 |
| 2 | C1-N2-C4-N5 64°; N2-C4-N5-C6 61°; C4-N5-C6-C7 -169°; C9-C10-C11-O12 -180°; C10-C11-O13-H27 -180° | 2.0 |
| 3 | C1-N2-C4-N5 62°; N2-C4-N5-C6 61°; C4-N5-C6-C7 12°; C9-C10-C11-O12 1°; C10-C11-O13-H27 -180° | 2.8 |
| 4 | C1-N2-C4-N5 174°; N2-C4-N5-C6 -61°; C4-N5-C6-C7 169°; C9-C10-C11-O12 0°; C10-C11-O13-H27 -180° | 2.9 |
| 5 | C1-N2-C4-N5 165°; N2-C4-N5-C6 -177°; C4-N5-C6-C7 165°; C9-C10-C11-O12 -179°; C10-C11-O13-H27 -180° | 3.4 |